Computed electron affinities of radicals (isolated molecules, 298.15 K, ±2 kJ/mol):

radical: anion; electron affinity (kJ/mol)
- CN(C)C1=CC=C(C2CC2)[N]1: CN(C)c1ccc(C2CC2)[n-]1; 137.5
- C=C[C]1C(=O)NC1COC: C=C[C-]1C(=O)NC1COC; 181.1
- COC(=O)C(C)(C)[CH]C(C)=O: COC(=O)C(C)(C)[CH-]C(C)=O; 191.9
- [CH2]C(=O)CC(C)(C)C(=O)OC: [CH2-]C(=O)CC(C)(C)C(=O)OC; 205.0
- CC(=O)[CH]C(O)P(C)C: CC(=O)[CH-]C(O)P(C)C; 224.5
- CC(=O)N[CH]S(=O)(=O)NCCl: CC(=O)N[CH-]S(=O)(=O)NCCl; 232.8
- CC(=O)CC([O])P(C)C: CC(=O)CC([O-])P(C)C; 237.1
- [CH2]C(=O)CC(O)P(C)C: [CH2-]C(=O)CC(O)P(C)C; 241.5
- [CH2]C(=O)NCS(=O)(=O)NCCl: [CH2-]C(=O)NCS(=O)(=O)NCCl; 257.1
- CSc1cccc(S(=O)(=O)[N]CN(C)C)c1: CSc1cccc(S(=O)(=O)[N-]CN(C)C)c1; 324.2
- CC(=O)[N]CS(=O)(=O)NCCl: CC(=O)[N-]CS(=O)(=O)NCCl; 360.1
- CC(=O)NCS(=O)(=O)[N]CCl: CC(=O)NCS(=O)(=O)[N-]CCl; 384.6